Electron affinities of radicals, calculated (gas phase, 298.15 K, machine-learned potential, ±0.6 kcal/mol)

radical,anion,electron affinity (kcal/mol)
C#CCCOC(=O)[CH]c1cccs1,C#CCCOC(=O)[CH-]c1cccs1,47.2
[C]#CCCOC(=O)Cc1cccs1,[C-]#CCCOC(=O)Cc1cccs1,71.6